# Conformers of CC(=O)C[C@H]1O[C@@H]1[C@@H]1CO1, calculated (isolated molecules, atoms numbered as in the SMILES, hydrogens last, from a machine-learned potential, ±0.004 eV)

conformer: shape, energy above the lowest (eV)
- 1: C1-C2-C4-C5 99°; C2-C4-C5-O6 -36°; O6-C7-C8-C9 23°, 0.000
- 2: C1-C2-C4-C5 -171°; C2-C4-C5-O6 -156°; O6-C7-C8-C9 26°, 0.021
- 3: C1-C2-C4-C5 -65°; C2-C4-C5-O6 81°; O6-C7-C8-C9 24°, 0.024
- 4: C1-C2-C4-C5 -63°; C2-C4-C5-O6 80°; O6-C7-C8-C9 24°, 0.025
- 5: C1-C2-C4-C5 179°; C2-C4-C5-O6 -160°; O6-C7-C8-C9 -133°, 0.096